Conformers, calculated (isolated molecules, atoms numbered as in the SMILES, hydrogens last, machine-learned potential, ±0.004 eV)

C(=N\[C@@H]1CC[C@H]2OCCC[C@@H]2C1)/[C@@H]1C[C@@H]2NCO[C@@H]2C1

conformer  shape                                                                                                                                                energy above the lowest (eV)
1          C1-N2-C3-C4 -118°; N2-C1-C13-C14 -122°; N2 on C3 equatorial; O7 on C6 equatorial; C10 on C11 equatorial; C5 on C6 equatorial; C12 on C11 equatorial  0.000
2          C1-N2-C3-C4 -119°; N2-C1-C13-C14 1°; N2 on C3 equatorial; O7 on C6 equatorial; C10 on C11 equatorial; C5 on C6 equatorial; C12 on C11 equatorial     0.008
3          C1-N2-C3-C4 -114°; N2-C1-C13-C14 5°; N2 on C3 equatorial; O7 on C6 equatorial; C10 on C11 equatorial; C5 on C6 equatorial; C12 on C11 equatorial     0.009
4          C1-N2-C3-C4 -125°; N2-C1-C13-C14 111°; N2 on C3 equatorial; O7 on C6 equatorial; C10 on C11 equatorial; C5 on C6 equatorial; C12 on C11 equatorial   0.029

CC(=O)NCC(=O)OCCO

conformer  shape                                                                                                                       energy above the lowest (eV)
1          C1-C2-N4-C5 -180°; C2-N4-C5-C6 178°; N4-C5-C6-O7 1°; C5-C6-O8-C9 -180°; C6-O8-C9-C10 -178°                                  0.000
2          C1-C2-N4-C5 178°; C2-N4-C5-C6 -174°; N4-C5-C6-O7 -3°; C5-C6-O8-C9 179°; C6-O8-C9-C10 87°                                    0.023
3          C1-C2-N4-C5 -170°; C2-N4-C5-C6 73°; N4-C5-C6-O7 16°; C5-C6-O8-C9 -175°; C6-O8-C9-C10 -69°; hydrogen bond O11-H···O7 1.95 Å  0.026
4          C1-C2-N4-C5 179°; C2-N4-C5-C6 179°; N4-C5-C6-O7 0°; C5-C6-O8-C9 180°; C6-O8-C9-C10 81°                                      0.063
5          C1-C2-N4-C5 -180°; C2-N4-C5-C6 179°; N4-C5-C6-O7 -1°; C5-C6-O8-C9 180°; C6-O8-C9-C10 -180°                                  0.080

C[C@@H]1C[C@H](CO)CO1

conformer  shape                                                                energy above the lowest (eV)
1          C3-C4-C5-O6 -52°; C4-C5-O6-H18 -36°; hydrogen bond O6-H···O8 2.05 Å  0.000
2          C3-C4-C5-O6 178°; C4-C5-O6-H18 174°                                  0.040
3          C3-C4-C5-O6 62°; C4-C5-O6-H18 -177°                                  0.064
4          C3-C4-C5-O6 64°; C4-C5-O6-H18 -63°                                   0.071
5          C3-C4-C5-O6 -177°; C4-C5-O6-H18 180°                                 0.087

NC[C@@H]1CCCC[C@@H]1F

conformer  shape                                                                      energy above the lowest (eV)
1          H10-N1-C2-C3 72°; N1-C2-C3-C4 -171°; C2 on C3 equatorial; F9 on C8 axial   0.000
2          H10-N1-C2-C3 -66°; N1-C2-C3-C4 -177°; C2 on C3 equatorial; F9 on C8 axial  0.018
3          H10-N1-C2-C3 -179°; N1-C2-C3-C4 50°; C2 on C3 equatorial; F9 on C8 axial   0.042
4          H10-N1-C2-C3 52°; N1-C2-C3-C4 54°; C2 on C3 equatorial; F9 on C8 axial     0.046
5          H10-N1-C2-C3 -70°; N1-C2-C3-C4 -65°; C2 on C3 axial; F9 on C8 equatorial   0.077

C[C@@]1(Br)CCC[C@@](N)(Br)O1

conformer  shape                                                                                          energy above the lowest (eV)
1          C6-C7-N8-H20 65°                                                                               0.000
2          C6-C7-N8-H20 -65°                                                                              0.074
3          C6-C7-N8-H20 -59°; C1 on C2 equatorial; Br3 on C2 axial; N8 on C7 axial; Br9 on C7 equatorial  0.091
4          C6-C7-N8-H20 -66°                                                                              0.165
5          C6-C7-N8-H20 59°                                                                               0.205

C[C@@]1(Br)CCC[C@](N)(Br)O1

conformer  shape                                                                                          energy above the lowest (eV)
1          C6-C7-N8-H20 177°                                                                              0.000
2          C6-C7-N8-H20 -174°                                                                             0.061
3          C6-C7-N8-H20 -61°                                                                              0.090
4          C6-C7-N8-H20 -60°; C1 on C2 axial; Br3 on C2 equatorial; N8 on C7 axial; Br9 on C7 equatorial  0.184
5          C6-C7-N8-H20 58°                                                                               0.184